Calculated effects of one substituent (gas phase, 298.15 K, machine-learned potential, ±2 kJ/mol):

**Bond dissociation enthalpy**

substituent	molecule	product	bond dissociation enthalpy (kJ/mol)
methoxymethyl	COCC(Nc1ccc([N+](=O)[O-])cc1)C(=O)O	COCC([C]=O)Nc1ccc([N+](=O)[O-])cc1 + [OH]	454.2
methoxycarbonyl	COC(=O)C(Nc1ccc([N+](=O)[O-])cc1)C(=O)O	COC(=O)C([C]=O)Nc1ccc([N+](=O)[O-])cc1 + [OH]	454.9
propargyl	C#CCC(Nc1ccc([N+](=O)[O-])cc1)C(=O)O	C#CCC([C]=O)Nc1ccc([N+](=O)[O-])cc1 + [OH]	457.2
ethynyl	C#CC(Nc1ccc([N+](=O)[O-])cc1)C(=O)O	C#CC([C]=O)Nc1ccc([N+](=O)[O-])cc1 + [OH]	462.0
H	O=C(O)CNc1ccc([N+](=O)[O-])cc1	O=[C]CNc1ccc([N+](=O)[O-])cc1 + [OH]	462.5
acetamido	CC(=O)NC(Nc1ccc([N+](=O)[O-])cc1)C(=O)O	CC(=O)NC([C]=O)Nc1ccc([N+](=O)[O-])cc1 + [OH]	479.8

**Proton affinity**

substituent	molecule	product	proton affinity (kJ/mol)
hydroxy	CCC(=O)OCO	CCC(=[OH+])OCO	819.3
mercapto	CCC(=O)OCS	CCC(=[OH+])OCS	819.4
ethynyl	C#CCOC(=O)CC	C#CCOC(=[OH+])CC	822.9
methylsulfonyl	CCC(=O)OCS(C)(=O)=O	CCC(=[OH+])OCS(C)(=O)=O	826.4
carboxy	CCC(=O)OCC(=O)O	CCC(=[OH+])OCC(=O)O	835.4
tert-butyl	CCC(=O)OCC(C)(C)C	CCC(=[OH+])OCC(C)(C)C	844.9
acetyl	CCC(=O)OCC(C)=O	CCC(=[OH+])OCC(C)=O	849.6
acetoxy	CCC(=O)OCOC(C)=O	CCC(=[OH+])OCOC(C)=O	859.3

substituent	molecule	product	proton affinity (kJ/mol)
cyanomethyl	N#CCC(=O)CC(F)(F)F	N#CCC(=[OH+])CC(F)(F)F	735.1
mercapto	O=C(S)CC(F)(F)F	[OH+]=C(S)CC(F)(F)F	778.0
ethyl	CCC(=O)CC(F)(F)F	CCC(=[OH+])CC(F)(F)F	789.2
propargyl	C#CCC(=O)CC(F)(F)F	C#CCC(=[OH+])CC(F)(F)F	791.2
allyl	C=CCC(=O)CC(F)(F)F	C=CCC(=[OH+])CC(F)(F)F	804.3
4-(trifluoromethyl)phenyl	O=C(CC(F)(F)F)c1ccc(C(F)(F)F)cc1	[OH+]=C(CC(F)(F)F)c1ccc(C(F)(F)F)cc1	805.3
tert-butyl	CC(C)(C)C(=O)CC(F)(F)F	CC(C)(C)C(=[OH+])CC(F)(F)F	809.6
2-hydroxyethyl	O=C(CCO)CC(F)(F)F	OCCC(=[OH+])CC(F)(F)F	828.3